Computed tautomeric equilibria (isolated molecules, 298.15 K, from a machine-learned potential, ±0.04 eV):

tautomer A	tautomer B	ΔH (A to B) (eV)	ΔG (A to B) (eV)
CC1CCC(N=C(O)Nc2ccccc2)CC1S(N)(=O)=O	CC1CCC(NC(=O)Nc2ccccc2)CC1S(N)(=O)=O	-0.762	-0.724
CC1CCC(NC(O)=Nc2ccccc2)CC1S(N)(=O)=O	CC1CCC(NC(=O)Nc2ccccc2)CC1S(N)(=O)=O	-0.700	-0.677
CC1CCC(=[N+]([O-])O)C(NO)CC1	CC1CCC(NO)C([N+](=O)[O-])CC1	-0.454	-0.436
CC1CCCC(CC2N=NC(N=Nc3ccccc3)=C2S)C1	CC1CCCC(Cc2[nH]nc(N=Nc3ccccc3)c2S)C1	-1.109	-1.097
CC1CCCC(CC2=C(S)C(=NNc3ccccc3)N=N2)C1	CC1CCCC(Cc2[nH]nc(N=Nc3ccccc3)c2S)C1	-0.527	-0.515
CC1CCCC(CC2NN=C(N=Nc3ccccc3)C2=S)C1	CC1CCCC(Cc2[nH]nc(N=Nc3ccccc3)c2S)C1	-1.179	-1.196